**Bond dissociation enthalpy by substituent (computed, isolated molecules, 298.15 K, ±3 kJ/mol)**

substituent: molecule, product, bond dissociation enthalpy (kJ/mol)
trifluoromethyl: C=Cc1cc2cccc(C(F)(F)F)c2[nH]1, C=Cc1cc2c[c]cc(C(F)(F)F)c2[nH]1 + [H], 476
dimethylamino: C=Cc1cc2cccc(N(C)C)c2[nH]1, C=Cc1cc2c[c]cc(N(C)C)c2[nH]1 + [H], 471
isopropyl: C=Cc1cc2cccc(C(C)C)c2[nH]1, C=Cc1cc2c[c]cc(C(C)C)c2[nH]1 + [H], 472
chloro: C=Cc1cc2cccc(Cl)c2[nH]1, C=Cc1cc2c[c]cc(Cl)c2[nH]1 + [H], 474
acetoxy: C=Cc1cc2cccc(OC(C)=O)c2[nH]1, C=Cc1cc2c[c]cc(OC(C)=O)c2[nH]1 + [H], 474
phenyl: C=Cc1cc2cccc(-c3ccccc3)c2[nH]1, C=Cc1cc2c[c]cc(-c3ccccc3)c2[nH]1 + [H], 473
methyl: C=Cc1cc2cccc(C)c2[nH]1, C=Cc1cc2c[c]cc(C)c2[nH]1 + [H], 473
ethyl: C=Cc1cc2cccc(CC)c2[nH]1, C=Cc1cc2c[c]cc(CC)c2[nH]1 + [H], 473